Reaction thermochemistry (calculated, gas phase, 298.15 K, ±2 kJ/mol)

{"reaction": "CN1CC1CO + chlorine, ClCl → OCC1CN1CCl + hydrogen chloride, Cl", "heat_of_reaction_kj_per_mol": -122.3}
{"reaction": "CN1CC1CO + methane, C → CC1CN1C + methanol, CO", "heat_of_reaction_kj_per_mol": 30.8}
{"reaction": "CN1CC1CO + chlorine, ClCl → CN1C(Cl)C1CO + hydrogen chloride, Cl", "heat_of_reaction_kj_per_mol": -117.8}
{"reaction": "CN1CC1CO → C=C1CN1C + water, O", "heat_of_reaction_kj_per_mol": 76.5}
{"reaction": "CN1CC1CO → CN1CC1C=O + hydrogen, [H][H]", "heat_of_reaction_kj_per_mol": 77.3}